Computed positions (Å), relaxed molecules. Atoms in the order of the SMILES, hydrogens last

C#CC[C@H]1C(=O)NC(=O)[C@H]1C(C)C

Bonds of each atom but hydrogen, with their lengths:
C1: C2 1.205, H14 1.061
C2: C1 1.205, C3 1.461
C3: C2 1.461, C4 1.524, H15 1.089, H16 1.091
C4: C3 1.524, C5 1.520, C10 1.541, H17 1.093
C5: C4 1.520, O6 1.205, N7 1.382
O6: C5 1.205
N7: C5 1.382, C8 1.388, H18 1.007
C8: N7 1.388, O9 1.206, C10 1.521
O9: C8 1.206
C10: C4 1.541, C8 1.521, C11 1.544, H19 1.089
C11: C10 1.544, C12 1.525, C13 1.525, H20 1.093
C12: C11 1.525, H21 1.091, H22 1.088, H23 1.091
C13: C11 1.525, H24 1.089, H25 1.090, H26 1.090

atom  x (Å)   y (Å)   z (Å)
C1    -2.162  -2.893  -0.856
C2    -1.036  -2.544  -0.605
C3    0.310   -2.084  -0.270
C4    0.289   -1.101  0.895
C5    1.683   -0.744  1.384
O6    2.664   -1.443  1.397
N7    1.610   0.550   1.863
C8    0.408   1.189   1.591
O9    0.130   2.302   1.963
C10   -0.412  0.259   0.710
C11   -0.443  0.798   -0.737
C12   0.937   1.182   -1.261
C13   -1.399  1.981   -0.844
H14   -3.147  -3.215  -1.083
H15   0.771   -1.635  -1.149
H16   0.935   -2.932  0.012
H17   -0.179  -1.606  1.744
H18   2.372   1.004   2.339
H19   -1.434  0.230   1.084
H20   -0.842  -0.011  -1.354
H21   1.327   2.049   -0.725
H22   0.874   1.450   -2.314
H23   1.668   0.377   -1.169
H24   -1.072  2.802   -0.207
H25   -2.407  1.699   -0.539
H26   -1.442  2.337   -1.873

O=C1[C@H](CF)CC[C@@H]1F

Bonds of each atom but hydrogen, with their lengths:
O1: C2 1.201
C2: O1 1.201, C3 1.529, C8 1.525
C3: C2 1.529, C4 1.511, C6 1.540, H10 1.092
C4: C3 1.511, F5 1.390, H11 1.089, H12 1.088
F5: C4 1.390
C6: C3 1.540, C7 1.536, H13 1.087, H14 1.090
C7: C6 1.536, C8 1.515, H15 1.087, H16 1.090
C8: C2 1.525, C7 1.515, F9 1.368, H17 1.096
F9: C8 1.368

C3 [C@H]: H10, C4, C6 anticlockwise seen from C2

atom  x (Å)   y (Å)   z (Å)
O1    1.855   0.293   1.536
C2    0.860   0.433   0.879
C3    -0.264  -0.592  0.720
C4    0.311   -1.944  0.365
F5    0.891   -1.883  -0.897
C6    -1.178  0.007   -0.365
C7    -0.304  1.027   -1.111
C8    0.523   1.635   0.003
F9    1.647   2.291   -0.419
H10   -0.769  -0.701  1.682
H11   1.086   -2.231  1.074
H12   -0.468  -2.703  0.328
H13   -1.570  -0.755  -1.034
H14   -2.027  0.511   0.098
H15   -0.880  1.765   -1.663
H16   0.369   0.514   -1.798
H17   -0.077  2.332   0.599